Calculated geometry and vibrations (gas phase, Å, at the energy minimum)

**OCc1nncnc1OC[C@H]1CN[C@@H]2SCC[C@@H]2C1, C12H18N4O2S**

Frequencies (harmonic, cm-1): 25, 29, 30, 85, 90, 100, 127, 141, 187, 194, 244, 260, 284, 297, 313, 332, 368, 383, 407, 454, 466, 484, 527, 568, 573, 607, 631, 657, 670, 708, 777, 791, 796, 809, 820, 875, 878, 898, 916, 953, 963, 973, 1002, 1021, 1030, 1031, 1060, 1066, 1080, 1104, 1114, 1128, 1151, 1161, 1169, 1203, 1204, 1236, 1250, 1255, 1263, 1272, 1282, 1299, 1313, 1318, 1326, 1332, 1341, 1359, 1369, 1383, 1393, 1408, 1417, 1429, 1458, 1475, 1479, 1484, 1488, 1499, 1504, 1507, 1514, 1591, 1620, 2916, 2976, 3007, 3017, 3042, 3044, 3058, 3058, 3069, 3072, 3076, 3092, 3113, 3133, 3134, 3210, 3549, 3720
Zero-point energy: 193.5 kcal/mol
Entropy at 298.15 K (vibrations below 60 cm^-1 counted as 60): 555.6 J/(mol K)
Rotational constants (GHz): 0.754, 0.148, 0.141

37
OCc1nncnc1OC[C@H]1CN[C@@H]2SCC[C@@H]2C1 C12H18N4O2S
O -3.3528 4.3121 1.9666
C -2.9667 3.2435 1.1473
C -1.5848 3.4308 0.5918
N -0.9422 4.5238 0.9162
N 0.3038 4.7415 0.4450
C 0.8136 3.8154 -0.3351
N 0.2342 2.6591 -0.7249
C -0.9718 2.4732 -0.2577
O -1.6903 1.3943 -0.5507
C -1.0695 0.3956 -1.3881
C -0.1695 -0.5232 -0.5908
C -0.9409 -1.2946 0.4713
N -0.0053 -2.1503 1.1863
C 0.5150 -3.2092 0.3336
S 1.7038 -4.2364 1.2290
C 3.1566 -3.2958 0.6277
C 2.6136 -2.1179 -0.1783
C 1.3084 -2.5870 -0.8148
C 0.5080 -1.5069 -1.5428
H -2.6148 4.9358 1.9747
H -2.9925 2.3048 1.7090
H -3.6658 3.1314 0.3133
H 1.8121 4.0038 -0.7024
H -1.9095 -0.1524 -1.8116
H -0.5164 0.8920 -2.1831
H 0.5892 0.0809 -0.0903
H -1.4030 -0.6107 1.1823
H -1.7491 -1.8643 -0.0193
H -0.4230 -2.5498 2.0149
H -0.2758 -3.8679 -0.0488
H 3.7516 -3.9616 0.0057
H 3.7564 -2.9780 1.4761
H 2.4137 -1.2792 0.4865
H 3.3330 -1.7984 -0.9329
H 1.5407 -3.3869 -1.5228
H 1.1576 -0.9721 -2.2399
H -0.2674 -1.9954 -2.1431

**OCc1nnon1, C2H3N3O2**

Frequencies (harmonic, cm-1): 65, 164, 279, 357, 444, 662, 689, 700, 786, 943, 978, 1050, 1074, 1096, 1207, 1328, 1384, 1418, 1467, 1506, 1605, 3044, 3146, 3831
Zero-point energy: 41.8 kcal/mol
Entropy at 298.15 K (vibrations below 60 cm^-1 counted as 60): 329.4 J/(mol K)
Rotational constants (GHz): 7.658, 2.022, 1.709

10
OCc1nnon1 C2H3N3O2
O 0.9584 1.1415 -1.3164
C 1.1213 0.2666 -0.2229
C -0.1935 -0.1323 0.3560
N -1.1801 -0.7421 -0.3966
N -2.1601 -0.9424 0.3595
O -1.8307 -0.4707 1.6244
N -0.5745 0.0424 1.5826
H 0.4964 0.6724 -2.0153
H 1.6901 0.7976 0.5340
H 1.6727 -0.6329 -0.5053

**OCc1nonc1CCCF, C6H9FN2O2**

Frequencies (harmonic, cm-1): 43, 77, 121, 151, 158, 181, 247, 274, 368, 405, 463, 517, 523, 635, 639, 730, 774, 824, 890, 908, 929, 941, 977, 1043, 1063, 1073, 1084, 1121, 1197, 1212, 1252, 1257, 1315, 1370, 1393, 1399, 1425, 1432, 1453, 1480, 1497, 1506, 1522, 1527, 1611, 3034, 3055, 3068, 3073, 3106, 3119, 3131, 3138, 3794
Zero-point energy: 99.4 kcal/mol
Entropy at 298.15 K (vibrations below 60 cm^-1 counted as 60): 420.6 J/(mol K)
Rotational constants (GHz): 1.518, 0.944, 0.666

20
OCc1nonc1CCCF C6H9FN2O2
O 1.8081 -0.2515 -1.6734
C 1.0664 0.9434 -1.8088
C -0.3828 0.7588 -1.4828
N -1.2855 0.6472 -2.4164
O -2.4768 0.4699 -1.7725
N -2.3048 0.4768 -0.4151
C -1.0288 0.6539 -0.2141
C -0.4523 0.7119 1.1632
C -0.4132 -0.6569 1.8461
C 0.4536 -1.6529 1.1212
F 1.7624 -1.1487 1.0387
H 1.9634 -0.4280 -0.7404
H 1.1434 1.2471 -2.8493
H 1.4819 1.7420 -1.1889
H 0.5546 1.1255 1.1127
H -1.0517 1.3935 1.7641
H -0.0473 -0.5401 2.8662
H -1.4237 -1.0654 1.9002
H 0.1197 -1.8259 0.0986
H 0.5133 -2.6005 1.6506